A distorted molecule, computed positions (Å) and forces (meV/Å, ±9). Atoms in the order of the SMILES, hydrogens last

N#CC/C=C\c1ccc(F)cc1

Energy above the relaxed shape: 4025 meV

Positions:
N1 -1.582 -3.435 -1.514
C2 -2.004 -2.532 -0.738
C3 -2.189 -1.419 0.033
C4 -1.256 -1.416 1.242
C5 -0.174 -0.645 1.532
C6 0.446 0.304 0.613
C7 0.857 1.468 1.103
C8 1.606 2.326 0.190
C9 1.583 1.968 -1.029
F10 2.515 3.012 -1.872
C11 1.259 0.738 -1.521
C12 0.580 -0.083 -0.787
H13 -1.755 -0.490 -0.690
H14 -3.158 -1.455 0.280
H15 -1.704 -2.038 1.959
H16 0.181 -0.755 2.422
H17 0.808 1.784 2.115
H18 1.914 3.378 0.572
H19 1.508 0.458 -2.605
H20 0.395 -1.043 -1.165

Forces:
N1 -3079 5780 5197
C2 4401 -9092 -7715
C3 5356 4761 -982
C4 -162 1023 -414
C5 -3764 -695 -5550
C6 -1778 -3201 -762
C7 2563 2555 -1488
C8 -1760 3334 6710
C9 4524 2789 -5592
F10 -2660 -3014 1440
C11 1754 1443 -6307
C12 -682 -646 4232
H13 -2011 -2031 1811
H14 -3691 1135 1254
H15 124 -809 1389
H16 2280 -463 5294
H17 -287 -169 701
H18 -231 -2171 -988
H19 -312 698 1747
H20 -587 -1226 22